**Bonds broken and formed (computed, isolated molecules, 298.15 K, bond dissociation enthalpies in kcal/mol, ±0.5 kcal/mol)**

Sc1nc(C2CC2)co1 + BrBr (bromine) → BrC1CC1 (bromocyclopropane) + Sc1nc(Br)co1; broken C-C in Sc1nc(C2CC2)co1 118.8, Br-Br in BrBr (bromine) 46.0; formed C-Br in BrC1CC1 (bromocyclopropane) 77.5, C-Br in Sc1nc(Br)co1 85.2; ΔH 164.8 - 162.7 = 2.1 kcal/mol

CSCC=NCC(C)=O + C (methane) → CC (ethane) + CSCC=NCC=O; broken C-C in CSCC=NCC(C)=O 84.9, C-H in C (methane) 104.7; formed C-C in CC (ethane) 90.0, C-H in CSCC=NCC=O 89.3; ΔH 189.6 - 179.3 = 10.3 kcal/mol